Conformers (computed, gas phase, atoms numbered as in the SMILES, hydrogens last, from a machine-learned potential, ±0.4 kJ/mol):

COC(=O)/C=C(\C)C(F)F:

conformer	shape	energy above the lowest (kJ/mol)
1	C1-O2-C3-O4 0°; O2-C3-C5-C6 180°; C5-C6-C8-F9 -120°	0.0
2	C1-O2-C3-O4 0°; O2-C3-C5-C6 179°; C5-C6-C8-F9 -124°	2.9
3	C1-O2-C3-O4 0°; O2-C3-C5-C6 -11°; C5-C6-C8-F9 -125°	6.6
4	C1-O2-C3-O4 0°; O2-C3-C5-C6 11°; C5-C6-C8-F9 1°	11.8

18
COC(=O)/C=C(\C)C(F)F conformer 1, 0.0 kJ/mol
C 0.037 -1.203 3.288
O -0.631 -0.860 2.069
C 0.180 -0.381 1.109
O 1.369 -0.247 1.257
C -0.618 -0.065 -0.097
C -0.139 0.433 -1.243
C 1.273 0.785 -1.575
C -1.139 0.675 -2.335
F -0.823 -0.068 -3.429
F -1.095 1.977 -2.725
H -0.740 -1.553 3.956
H 0.540 -0.333 3.700
H 0.771 -1.984 3.107
H -1.677 -0.268 -0.003
H 1.566 0.283 -2.496
H 1.947 0.512 -0.773
H 1.342 1.858 -1.759
H -2.162 0.440 -2.048

18
COC(=O)/C=C(\C)C(F)F conformer 2, 2.9 kJ/mol
C 1.724 -1.832 -2.424
O 0.624 -1.628 -1.533
C 0.694 -0.495 -0.813
O 1.609 0.287 -0.905
C -0.494 -0.395 0.063
C -0.734 0.599 0.925
C 0.115 1.798 1.201
C -1.982 0.546 1.764
F -2.709 1.680 1.563
F -2.781 -0.499 1.448
H 1.540 -2.790 -2.897
H 1.760 -1.037 -3.165
H 2.660 -1.846 -1.872
H -1.201 -1.205 -0.027
H 0.259 1.909 2.277
H -0.401 2.695 0.857
H 1.076 1.727 0.708
H -1.757 0.486 2.829

18
COC(=O)/C=C(\C)C(F)F conformer 3, 6.6 kJ/mol
C 0.821 -0.836 2.892
O 0.534 -0.382 1.562
C -0.008 -1.319 0.770
O -0.231 -2.447 1.136
C -0.299 -0.872 -0.610
C -0.297 0.364 -1.126
C 0.013 1.668 -0.463
C -0.658 0.471 -2.579
F 0.323 1.129 -3.252
F -1.790 1.211 -2.724
H 1.242 0.022 3.404
H -0.089 -1.171 3.380
H 1.533 -1.656 2.863
H -0.568 -1.706 -1.246
H 0.998 2.012 -0.780
H 0.004 1.585 0.615
H -0.710 2.417 -0.783
H -0.817 -0.491 -3.060

18
COC(=O)/C=C(\C)C(F)F conformer 4, 11.8 kJ/mol
C -2.653 1.016 -1.168
O -1.449 0.579 -0.527
C -0.335 0.802 -1.243
O -0.343 1.332 -2.328
C 0.910 0.358 -0.584
C 1.032 -0.401 0.510
C -0.059 -0.984 1.360
C 2.414 -0.725 1.009
F 3.387 -0.170 0.254
F 2.603 -2.075 0.972
H -2.613 2.086 -1.356
H -2.789 0.495 -2.111
H -3.453 0.777 -0.476
H 1.798 0.697 -1.096
H 0.336 -1.787 1.979
H -0.867 -1.375 0.752
H -0.483 -0.221 2.013
H 2.563 -0.403 2.041

CP(C)N[C@H](CCO)C(=O)O:

conformer	shape	energy above the lowest (kJ/mol)
1	C1-P2-N4-C5 -63°; P2-N4-C5-C6 -93°; N4-C5-C6-C7 -47°; C5-C6-C7-O8 -42°; C6-C7-O8-H24 -58°	0.0
2	C1-P2-N4-C5 -61°; P2-N4-C5-C6 -113°; N4-C5-C6-C7 169°; C5-C6-C7-O8 83°; C6-C7-O8-H24 -64°; hydrogen bond O8-H···O10 1.87 Å	2.7
3	C1-P2-N4-C5 -54°; P2-N4-C5-C6 -141°; N4-C5-C6-C7 61°; C5-C6-C7-O8 -74°; C6-C7-O8-H24 -86°; hydrogen bond N4-H···O8 2.11 Å	4.3
4	C1-P2-N4-C5 107°; P2-N4-C5-C6 -67°; N4-C5-C6-C7 -63°; C5-C6-C7-O8 179°; C6-C7-O8-H24 -62°	12.8

C=C[C@H](C=O)c1ccc([N+](=O)[O-])cc1:

conformer	shape	energy above the lowest (kJ/mol)
1	C1-C2-C3-C4 136°; C2-C3-C4-O5 2°; C2-C3-C6-C7 -108°; C8-C9-N10-O11 0°	0.0
2	C1-C2-C3-C4 -124°; C2-C3-C4-O5 -9°; C2-C3-C6-C7 71°; C8-C9-N10-O11 -1°	1.1
3	C1-C2-C3-C4 -18°; C2-C3-C4-O5 115°; C2-C3-C6-C7 42°; C8-C9-N10-O11 2°	1.1
4	C1-C2-C3-C4 -104°; C2-C3-C4-O5 -114°; C2-C3-C6-C7 64°; C8-C9-N10-O11 -179°	1.2
5	C1-C2-C3-C4 -2°; C2-C3-C4-O5 -27°; C2-C3-C6-C7 -128°; C8-C9-N10-O11 180°	8.2

NC/C=C\[C@H]1C[C@H]1c1ccc(C(F)(F)F)cc1:

conformer	shape	energy above the lowest (kJ/mol)
1	H18-N1-C2-C3 -53°; N1-C2-C3-C4 116°; C3-C4-C5-C6 146°; C6-C7-C8-C9 -32°; C10-C11-C12-F13 -22°	0.0
2	H18-N1-C2-C3 -54°; N1-C2-C3-C4 117°; C3-C4-C5-C6 144°; C6-C7-C8-C9 -34°; C10-C11-C12-F13 -124°	0.0
3	H18-N1-C2-C3 65°; N1-C2-C3-C4 -128°; C3-C4-C5-C6 148°; C6-C7-C8-C9 -38°; C10-C11-C12-F13 -159°	0.4
4	H18-N1-C2-C3 -65°; N1-C2-C3-C4 126°; C3-C4-C5-C6 146°; C6-C7-C8-C9 148°; C10-C11-C12-F13 -167°	0.5

NC/C=C\[C@H]1C[C@@H]1c1ccc(C(F)(F)F)cc1:

conformer	shape	energy above the lowest (kJ/mol)
1	H18-N1-C2-C3 66°; N1-C2-C3-C4 -127°; C3-C4-C5-C6 152°; C6-C7-C8-C9 -133°; C10-C11-C12-F13 173°	0.0
2	H18-N1-C2-C3 -178°; N1-C2-C3-C4 -137°; C3-C4-C5-C6 -126°; C6-C7-C8-C9 148°; C10-C11-C12-F13 -136°	1.2
3	H18-N1-C2-C3 -178°; N1-C2-C3-C4 -132°; C3-C4-C5-C6 -147°; C6-C7-C8-C9 -29°; C10-C11-C12-F13 -88°	1.2
4	H18-N1-C2-C3 66°; N1-C2-C3-C4 -133°; C3-C4-C5-C6 62°; C6-C7-C8-C9 148°; C10-C11-C12-F13 -26°	2.9
5	H18-N1-C2-C3 -61°; N1-C2-C3-C4 -129°; C3-C4-C5-C6 -152°; C6-C7-C8-C9 149°; C10-C11-C12-F13 -86°	5.8

COC(=O)c1cccnc1CC(C)=O:

conformer	shape	energy above the lowest (kJ/mol)
1	C1-O2-C3-O4 1°; O2-C3-C5-C6 -14°; N9-C10-C11-C12 118°; C10-C11-C12-C13 165°	0.0
2	C1-O2-C3-O4 5°; O2-C3-C5-C6 -158°; N9-C10-C11-C12 -118°; C10-C11-C12-C13 178°	6.4
3	C1-O2-C3-O4 4°; O2-C3-C5-C6 -160°; N9-C10-C11-C12 -119°; C10-C11-C12-C13 -174°	6.4
4	C1-O2-C3-O4 -1°; O2-C3-C5-C6 -22°; N9-C10-C11-C12 -99°; C10-C11-C12-C13 14°	8.4